# Calculated conformers (gas phase, atoms numbered as in the SMILES, hydrogens last, ±0.4 kJ/mol)

## O=C(O)[C@@H]1CC[C@H]1c1ccncc1

conformer  shape                                                energy above the lowest (kJ/mol)
1          O1-C2-O3-H14 0°; O1-C2-C4-C5 111°; C6-C7-C8-C9 -11°  0.0
2          O1-C2-O3-H14 0°; O1-C2-C4-C5 38°; C6-C7-C8-C9 -44°   0.6
3          O1-C2-O3-H14 0°; O1-C2-C4-C5 67°; C6-C7-C8-C9 -131°  1.2
4          O1-C2-O3-H14 -1°; O1-C2-C4-C5 87°; C6-C7-C8-C9 24°   8.4

## CC(=O)OCC(=O)SCCCO

conformer  shape                                                                                        energy above the lowest (kJ/mol)
1          C1-C2-O4-C5 -173°; C2-O4-C5-C6 69°; O4-C5-C6-O7 12°; C5-C6-S8-C9 -179°; C6-S8-C9-C10 -79°    0.0
2          C1-C2-O4-C5 -176°; C2-O4-C5-C6 86°; O4-C5-C6-O7 -174°; C5-C6-S8-C9 -180°; C6-S8-C9-C10 -78°  1.8
3          C1-C2-O4-C5 -174°; C2-O4-C5-C6 72°; O4-C5-C6-O7 8°; C5-C6-S8-C9 -179°; C6-S8-C9-C10 -78°     3.2
4          C1-C2-O4-C5 174°; C2-O4-C5-C6 -75°; O4-C5-C6-O7 -1°; C5-C6-S8-C9 180°; C6-S8-C9-C10 -95°     6.5
5          C1-C2-O4-C5 -175°; C2-O4-C5-C6 71°; O4-C5-C6-O7 9°; C5-C6-S8-C9 -176°; C6-S8-C9-C10 82°      8.5

## O/N=C/[C@@H]1CCNC1

conformer  shape                                 energy above the lowest (kJ/mol)
1          H9-O1-N2-C3 180°; N2-C3-C4-C5 -120°   0.0
2          H9-O1-N2-C3 -180°; N2-C3-C4-C5 -121°  1.3
3          H9-O1-N2-C3 179°; N2-C3-C4-C5 -5°     3.9
4          H9-O1-N2-C3 -180°; N2-C3-C4-C5 121°   3.9